# Reaction energies, computed (gas phase, 298.15 K, from a machine-learned potential, ±0.6 kcal/mol)

reaction: ΔH (kcal/mol)
Oc1ncccn1 + O[N+](=O)[O-] ⇌ O=[N+]([O-])c1ccnc(O)n1 + O: -26.2
[SiH3]c1ncccn1 + O[N+](=O)[O-] ⇌ O=[N+]([O-])c1cnc([SiH3])nc1 + O: -26.0
c1cnc(C2CO2)nc1 + ClCl ⇌ ClC1(c2ncccn2)CO1 + Cl: -27.5
c1cncnc1 + O[N+](=O)[O-] ⇌ O=[N+]([O-])c1ccncn1 + O: -26.4
C#CCc1cnc[nH]1 + [H][H] ⇌ C=CCc1cnc[nH]1: -41.5